Reaction enthalpies from bond strengths (computed, gas phase, 298.15 K, bond dissociation enthalpies in kcal/mol, machine-learned potential, ±0.5 kcal/mol)

C=COC(N)C=COC(C)=O + water (O) → acetic acid (CC(=O)O) + C=COC(N)C=CO; broken C-O in C=COC(N)C=COC(C)=O 75.2, O-H in water (O) 118.6; formed C-O in acetic acid (CC(=O)O) 109.3, O-H in C=COC(N)C=CO 87.4; ΔH 193.8 - 196.7 = -2.9 kcal/mol